Distorted molecules: calculated positions (Å), relaxed positions (Å), forces (meV/Å, ±9) and work on the way back, half of force times distance (meV); atoms in the order of the SMILES, hydrogens last

# O=C(O)[C@@H]1CC[C@@H](F)C1

O1: at (-0.866, 0.701, 2.017); relaxed (-1.118, 0.842, 1.995); force (-5907, -2049, -4180); work (646)
C2: at (-1.637, 0.311, 0.946); relaxed (-1.545, 0.409, 0.955); force (7686, 2029, 2965); work (466)
O3: at (-2.826, -0.298, 0.832); relaxed (-2.802, -0.066, 0.838); force (2024, 1002, -865); work (138)
C4: at (-0.689, 0.303, -0.313); relaxed (-0.773, 0.261, -0.327); force (-3850, -3791, 325); work (239)
C5: at (-0.020, -1.133, -0.246); relaxed (-0.153, -1.164, -0.369); force (-1956, -4198, -2843); work (370)
C6: at (1.526, -1.077, 0.374); relaxed (1.279, -0.953, 0.120); force (1548, -6540, -30051); work (3220)
C7: at (1.655, 0.456, -0.668); relaxed (1.662, 0.357, -0.534); force (5422, -4526, 5323); work (600)
F8: at (1.888, 0.028, -1.910); relaxed (1.894, 0.117, -1.893); force (331, 394, -978); work (10)
C9: at (0.469, 1.154, -0.420); relaxed (0.425, 1.229, -0.393); force (-1003, 2119, -448); work (95)
H10: at (-3.284, -0.055, 1.603); relaxed (-3.205, 0.014, 1.711); force (-1290, 63, 1926); work (55)
H11: at (-1.369, 0.276, -1.183); relaxed (-1.469, 0.394, -1.152); force (533, 225, 179); work (-11)
H12: at (-0.048, -1.450, -1.501); relaxed (-0.142, -1.513, -1.399); force (591, 534, 3661); work (142)
H13: at (-0.820, -1.995, 0.222); relaxed (-0.715, -1.882, 0.223); force (2355, 2362, -986); work (257)
H14: at (1.281, -0.752, 1.011); relaxed (1.298, -0.820, 1.203); force (-7763, 12575, 28677); work (2259)
H15: at (2.096, -1.737, -0.078); relaxed (1.957, -1.759, -0.148); force (2920, -3162, -745); work (-142)
H16: at (2.573, 0.766, -0.007); relaxed (2.567, 0.814, -0.139); force (-1164, 438, -2482); work (178)
H17: at (0.592, 1.768, 0.391); relaxed (0.488, 1.797, 0.533); force (323, 1040, 2492); work (175)
H18: at (0.431, 1.870, -1.166); relaxed (0.355, 1.926, -1.225); force (-799, 1485, -1972); work (130)

Sum of the work: 8828 meV. Energy above the relaxed shape: 9690 meV

# OC[C@@H](Br)C1CC1

O1: at (-1.829, 0.565, 1.676); relaxed (-1.829, 0.565, 1.676); force (-1, 5, -13); work (0)
C2: at (-0.972, 1.322, 0.853); relaxed (-0.972, 1.322, 0.853); force (-13, 10, -4); work (0)
C3: at (0.317, 0.598, 0.512); relaxed (0.317, 0.598, 0.512); force (-11, 21, -18); work (0)
Br4: at (1.315, 0.317, 2.191); relaxed (1.315, 0.317, 2.191); force (6, -6, -7); work (0)
C5: at (0.112, -0.707, -0.179); relaxed (0.112, -0.707, -0.179); force (-119, -53, -48); work (0)
C6: at (0.036, -0.683, -1.685); relaxed (0.036, -0.683, -1.685); force (-2449, -2414, -1571); work (0)
C7: at (1.226, -1.288, -0.992); relaxed (1.226, -1.288, -0.992); force (-69, -87, -61); work (0)
H8: at (-1.364, 0.409, 2.503); relaxed (-1.364, 0.409, 2.503); force (5, -7, 13); work (0)
H9: at (-0.741, 2.292, 1.301); relaxed (-0.741, 2.292, 1.301); force (2, -2, 2); work (0)
H10: at (-1.514, 1.491, -0.078); relaxed (-1.514, 1.491, -0.078); force (-1, -5, 5); work (0)
H11: at (0.966, 1.249, -0.072); relaxed (0.966, 1.249, -0.072); force (1, 4, 0); work (0)
H12: at (-0.547, -1.392, 0.333); relaxed (-0.547, -1.392, 0.333); force (21, -2, 11); work (0)
H13: at (-0.813, -1.476, -2.256); relaxed (-0.671, -1.344, -2.161); force (2735, 2591, 1814); work (451)
H14: at (0.175, 0.267, -2.179); relaxed (0.175, 0.267, -2.179); force (-121, -68, -110); work (0)
H15: at (2.155, -0.736, -1.018); relaxed (2.155, -0.736, -1.018); force (7, 11, -27); work (0)
H16: at (1.334, -2.361, -1.006); relaxed (1.334, -2.361, -1.006); force (8, 1, 14); work (0)

Sum of the work: 451 meV. Energy above the relaxed shape: 554 meV

# CC#CC[C@@H](Cl)C(C)=O

C1: at (1.881, -0.789, -2.594); relaxed (1.881, -0.789, -2.594); force (14, -22, 20); work (0)
C2: at (1.442, -0.682, -1.206); relaxed (1.442, -0.682, -1.206); force (16, -7, -78); work (0)
C3: at (1.088, -0.602, -0.057); relaxed (1.088, -0.602, -0.057); force (-22, 4, 54); work (0)
C4: at (0.569, -0.501, 1.306); relaxed (0.569, -0.501, 1.306); force (-6, -54, 72); work (0)
C5: at (-0.949, -0.658, 1.305); relaxed (-0.949, -0.658, 1.305); force (413, -67, 404); work (0)
Cl6: at (-1.561, -0.462, 2.978); relaxed (-1.561, -0.462, 2.978); force (3, -18, 25); work (0)
C7: at (-1.669, 0.358, 0.425); relaxed (-1.669, 0.358, 0.425); force (6553, 3114, 6373); work (0)
C8: at (-1.299, 1.807, 0.586); relaxed (-1.299, 1.807, 0.586); force (318, 302, 283); work (0)
O9: at (-2.424, 0.006, -0.311); relaxed (-2.490, -0.024, -0.375); force (-7278, -3363, -7095); work (518)
H10: at (2.879, -0.372, -2.715); relaxed (2.879, -0.372, -2.715); force (-1, 6, -1); work (0)
H11: at (1.907, -1.831, -2.908); relaxed (1.907, -1.831, -2.908); force (0, 7, 2); work (0)
H12: at (1.203, -0.252, -3.253); relaxed (1.203, -0.252, -3.253); force (-10, 13, -10); work (0)
H13: at (0.834, 0.462, 1.746); relaxed (0.834, 0.462, 1.746); force (-6, -11, -13); work (0)
H14: at (0.999, -1.274, 1.942); relaxed (0.999, -1.274, 1.942); force (24, 15, -15); work (0)
H15: at (-1.244, -1.650, 0.976); relaxed (-1.244, -1.650, 0.976); force (-8, 11, -11); work (0)
H16: at (-0.344, 1.978, 0.086); relaxed (-0.344, 1.978, 0.086); force (-5, 20, 9); work (0)
H17: at (-2.060, 2.425, 0.122); relaxed (-2.060, 2.425, 0.122); force (-17, -8, -7); work (0)
H18: at (-1.182, 2.069, 1.636); relaxed (-1.182, 2.069, 1.636); force (11, 60, -15); work (0)

Sum of the work: 518 meV. Energy above the relaxed shape: 463 meV

# C=C[C@@H](CN)N/C=C/OC

C1: at (-0.089, -2.141, 1.601); relaxed (-0.138, -2.108, 1.538); force (-2618, 4101, -4337); work (268)
C2: at (-0.852, -1.000, 1.266); relaxed (-0.833, -1.007, 1.262); force (3112, -3558, -325); work (43)
C3: at (-0.986, -0.460, -0.112); relaxed (-0.999, -0.438, -0.118); force (-1597, 1150, -763); work (25)
C4: at (-2.393, -0.960, -0.673); relaxed (-2.346, -0.888, -0.684); force (1116, 6419, 335); work (255)
N5: at (-2.640, -0.235, -1.957); relaxed (-2.587, -0.258, -1.981); force (3123, -1776, -1124); work (117)
N6: at (-1.009, 1.027, -0.132); relaxed (-0.981, 1.010, -0.105); force (1885, -2127, 2626); work (80)
C7: at (0.237, 1.665, 0.129); relaxed (0.250, 1.663, 0.004); force (-1535, -1161, -1552); work (88)
C8: at (1.434, 1.151, 0.378); relaxed (1.405, 1.125, 0.408); force (-1323, -3690, 866); work (80)
O9: at (2.494, 1.904, 0.580); relaxed (2.495, 1.939, 0.617); force (1897, 1711, 582); work (42)
C10: at (3.732, 1.303, 0.228); relaxed (3.704, 1.328, 0.214); force (-39, 499, 1707); work (-5)
H11: at (-0.105, -2.510, 2.545); relaxed (-0.090, -2.508, 2.541); force (228, -1216, 2446); work (-4)
H12: at (0.293, -2.633, 0.708); relaxed (0.407, -2.635, 0.765); force (499, -317, 672); work (48)
H13: at (-1.379, -0.475, 1.973); relaxed (-1.364, -0.476, 2.045); force (-1088, 1158, 1794); work (56)
H14: at (-0.183, -0.795, -0.763); relaxed (-0.198, -0.837, -0.763); force (225, -404, -199); work (7)
H15: at (-3.110, -0.525, 0.046); relaxed (-3.132, -0.565, -0.001); force (38, -834, -258); work (22)
H16: at (-2.304, -1.943, -0.702); relaxed (-2.354, -1.980, -0.712); force (-338, -4492, -233); work (93)
H17: at (-3.531, -0.454, -2.311); relaxed (-3.545, -0.396, -2.272); force (-1417, -283, -314); work (-4)
H18: at (-1.972, -0.690, -2.707); relaxed (-1.999, -0.672, -2.691); force (-1572, 1287, 1845); work (48)
H19: at (-1.569, 1.412, -0.837); relaxed (-1.526, 1.359, -0.881); force (-502, 447, -1142); work (2)
H20: at (0.178, 2.640, -0.192); relaxed (0.222, 2.723, -0.207); force (123, 2390, -176); work (103)
H21: at (1.529, 0.053, 0.668); relaxed (1.533, 0.084, 0.674); force (37, 1387, -473); work (20)
H22: at (4.542, 2.021, 0.489); relaxed (4.507, 2.014, 0.467); force (-703, -648, -224); work (17)
H23: at (3.701, 1.097, -0.794); relaxed (3.709, 1.139, -0.861); force (338, -284, -1822); work (56)
H24: at (3.854, 0.350, 0.762); relaxed (3.860, 0.383, 0.742); force (108, 239, 70); work (4)

Sum of the work: 1461 meV. Energy above the relaxed shape: 1476 meV

# O=C1[C@H]([N+](=O)[O-])CC[C@@H]1c1ccccc1

O1: at (-1.927, -1.131, -1.103); relaxed (-1.900, -1.137, -1.013); force (-3247, 52, -394); work (-62)
C2: at (-0.784, -1.191, -0.944); relaxed (-0.710, -1.226, -0.888); force (4525, -1420, 355); work (202)
C3: at (0.106, -2.602, -0.816); relaxed (0.042, -2.573, -0.784); force (-1925, 31, -991); work (46)
N4: at (-0.248, -3.196, 0.485); relaxed (-0.342, -3.211, 0.510); force (-1431, 130, -882); work (55)
O5: at (-0.373, -2.481, 1.411); relaxed (-0.319, -2.491, 1.501); force (973, 4652, 3240); work (149)
O6: at (-0.646, -4.301, 0.618); relaxed (-0.623, -4.395, 0.504); force (-143, -4383, -1809); work (307)
C7: at (1.517, -2.145, -0.837); relaxed (1.519, -2.186, -0.770); force (1225, -1877, 1630); work (94)
C8: at (1.526, -0.803, -0.188); relaxed (1.555, -0.751, -0.227); force (371, 3030, -6793); work (217)
C9: at (0.244, -0.062, -0.837); relaxed (0.307, -0.090, -0.825); force (1718, -1485, -2874); work (58)
C10: at (-0.287, 1.125, -0.212); relaxed (-0.188, 1.142, -0.127); force (-1563, -4954, 5392); work (110)
C11: at (-0.154, 2.270, -0.788); relaxed (-0.124, 2.386, -0.751); force (380, 7175, -2272); work (380)
C12: at (-0.434, 3.538, -0.247); relaxed (-0.559, 3.531, -0.092); force (-3164, -13188, 10082); work (1025)
C13: at (-1.103, 3.331, 1.155); relaxed (-1.067, 3.440, 1.197); force (1985, 8065, -4836); work (374)
C14: at (-1.025, 2.178, 1.717); relaxed (-1.139, 2.201, 1.824); force (-3858, -4670, 8218); work (606)
C15: at (-0.857, 0.937, 1.177); relaxed (-0.704, 1.058, 1.169); force (2883, 4343, -5916); work (507)
H16: at (-0.228, -3.354, -1.547); relaxed (-0.251, -3.272, -1.560); force (395, 447, 139); work (13)
H17: at (2.143, -2.871, -0.240); relaxed (2.126, -2.883, -0.196); force (-481, 671, -631); work (-14)
H18: at (1.907, -2.190, -1.825); relaxed (1.875, -2.207, -1.800); force (197, 344, -867); work (-17)
H19: at (2.440, -0.207, -0.451); relaxed (2.467, -0.229, -0.504); force (-724, -541, -59); work (-2)
H20: at (1.549, -0.829, 0.778); relaxed (1.477, -0.757, 0.858); force (-661, -285, 5736); work (243)
H21: at (0.531, 0.250, -2.016); relaxed (0.513, 0.154, -1.874); force (-573, -1149, 2891); work (266)
H22: at (0.164, 2.443, -1.778); relaxed (0.268, 2.457, -1.757); force (802, -1029, -1275); work (21)
H23: at (-0.472, 4.359, -0.586); relaxed (-0.503, 4.491, -0.588); force (-32, 10787, -5201); work (718)
H24: at (-1.474, 4.279, 1.731); relaxed (-1.409, 4.328, 1.710); force (813, -1982, -1164); work (-10)
H25: at (-1.536, 2.138, 2.941); relaxed (-1.540, 2.123, 2.825); force (1667, 174, -3492); work (198)
H26: at (-0.741, 0.043, 1.615); relaxed (-0.769, 0.094, 1.657); force (-131, -2940, 1774); work (-36)

Sum of the work: 5447 meV. Energy above the relaxed shape: 5588 meV

# CO/C=C\[C@@H](C=O)C(=O)O

C1: at (0.982, 1.201, -2.793); relaxed (0.982, 1.201, -2.793); force (177, 24, 146); work (0)
O2: at (0.632, 0.875, -1.456); relaxed (0.632, 0.875, -1.456); force (1442, 1576, -1923); work (0)
C3: at (-0.545, 0.206, -1.340); relaxed (-0.545, 0.206, -1.340); force (2540, 3895, -7152); work (0)
C4: at (-0.609, -0.247, -0.225); relaxed (-0.896, -0.394, -0.204); force (-11187, -8080, 5916); work (2261)
C5: at (-0.027, -0.369, 1.017); relaxed (-0.027, -0.369, 1.017); force (3418, 998, 2322); work (0)
C6: at (-0.326, 0.910, 1.792); relaxed (-0.326, 0.910, 1.792); force (111, 206, 307); work (0)
O7: at (-0.738, 0.942, 2.921); relaxed (-0.738, 0.942, 2.921); force (11, -67, -76); work (0)
C8: at (-0.257, -1.562, 1.911); relaxed (-0.257, -1.562, 1.911); force (-496, -471, -351); work (0)
O9: at (-1.247, -2.243, 1.921); relaxed (-1.247, -2.243, 1.921); force (123, 138, -8); work (0)
O10: at (0.793, -1.768, 2.724); relaxed (0.793, -1.768, 2.724); force (-23, 185, -134); work (0)
H11: at (1.894, 1.786, -2.743); relaxed (1.894, 1.786, -2.743); force (20, 22, -69); work (0)
H12: at (0.197, 1.793, -3.265); relaxed (0.197, 1.793, -3.265); force (-21, 26, -28); work (0)
H13: at (1.160, 0.298, -3.377); relaxed (1.160, 0.298, -3.377); force (4, -8, -44); work (0)
H14: at (-1.180, 0.201, -2.218); relaxed (-1.180, 0.201, -2.218); force (-179, -237, 399); work (0)
H15: at (-1.854, -0.885, -0.134); relaxed (-1.854, -0.885, -0.134); force (3370, 1759, -218); work (0)
H16: at (1.025, -0.322, 0.729); relaxed (1.025, -0.322, 0.729); force (716, 58, 925); work (0)
H17: at (-0.161, 1.828, 1.204); relaxed (-0.161, 1.828, 1.204); force (6, -36, -7); work (0)
H18: at (0.547, -2.495, 3.309); relaxed (0.547, -2.495, 3.309); force (-34, 11, -5); work (0)

Sum of the work: 2261 meV. Energy above the relaxed shape: 2684 meV